Enthalpies of homolysis (computed, isolated molecules, 298.15 K, machine-learned potential, ±2 kJ/mol):

CC(=O)Nc1ccncc1C=O

bond,radicals formed,enthalpy of homolysis (kJ/mol)
C-C,[CH3] (methyl radical) + O=[C]Nc1ccncc1C=O,376.0
C-N,C[C]=O (acetyl radical) + [NH]c1ccncc1C=O,383.8
C-N,CC([NH])=O + O=Cc1[c]ccnc1,488.8
C-C,CC(=O)Nc1[c]cncc1 + [CH]=O (formyl radical),436.0
C-H,[CH2]C(=O)Nc1ccncc1C=O + [H] (hydrogen atom),409.1
N-H,CC(=O)[N]c1ccncc1C=O + [H] (hydrogen atom),451.6
C-H,CC(=O)Nc1[c]cncc1C=O + [H] (hydrogen atom),476.3
C-H,CC(=O)Nc1c[c]ncc1C=O + [H] (hydrogen atom),452.3
C-H,CC(=O)Nc1ccn[c]c1C=O + [H] (hydrogen atom),447.4
C-H,CC(=O)Nc1ccncc1[C]=O + [H] (hydrogen atom),387.5

CC(=O)Nc1ccncc1CO

bond,radicals formed,enthalpy of homolysis (kJ/mol)
C-C,[CH3] (methyl radical) + O=[C]Nc1ccncc1CO,371.5
C-N,C[C]=O (acetyl radical) + [NH]c1ccncc1CO,371.7
C-N,CC([NH])=O + OCc1[c]ccnc1,476.4
C-C,CC(=O)Nc1[c]cncc1 + [CH2]O,430.4
C-O,[CH2]c1cnccc1NC(C)=O + [OH] (hydroxyl radical),354.7
C-H,[CH2]C(=O)Nc1ccncc1CO + [H] (hydrogen atom),409.6
N-H,CC(=O)[N]c1ccncc1CO + [H] (hydrogen atom),428.8
C-H,CC(=O)Nc1[c]cncc1CO + [H] (hydrogen atom),476.2
C-H,CC(=O)Nc1c[c]ncc1CO + [H] (hydrogen atom),450.8
C-H,CC(=O)Nc1ccn[c]c1CO + [H] (hydrogen atom),447.6
C-H,CC(=O)Nc1ccncc1[CH]O + [H] (hydrogen atom),359.4
O-H,CC(=O)Nc1ccncc1C[O] + [H] (hydrogen atom),447.6

CC(=O)Nc1ccncc1Cc1ccccc1

bond,radicals formed,enthalpy of homolysis (kJ/mol)
C-C,[CH3] (methyl radical) + O=[C]Nc1ccncc1Cc1ccccc1,371.7
C-N,C[C]=O (acetyl radical) + [NH]c1ccncc1Cc1ccccc1,365.0
C-N,CC([NH])=O + [c]1ccncc1Cc1ccccc1,470.7
C-C,CC(=O)Nc1[c]cncc1 + [CH2]c1ccccc1 (benzyl radical),391.3
C-C,[CH2]c1cnccc1NC(C)=O + [c]1ccccc1 (phenyl radical),389.4
C-H,[CH2]C(=O)Nc1ccncc1Cc1ccccc1 + [H] (hydrogen atom),409.8
N-H,CC(=O)[N]c1ccncc1Cc1ccccc1 + [H] (hydrogen atom),421.1
C-H,CC(=O)Nc1[c]cncc1Cc1ccccc1 + [H] (hydrogen atom),475.5
C-H,CC(=O)Nc1c[c]ncc1Cc1ccccc1 + [H] (hydrogen atom),450.8
C-H,CC(=O)Nc1ccn[c]c1Cc1ccccc1 + [H] (hydrogen atom),447.9
C-H,CC(=O)Nc1ccncc1[CH]c1ccccc1 + [H] (hydrogen atom),356.2
C-H,CC(=O)Nc1ccncc1Cc1[c]cccc1 + [H] (hydrogen atom),470.7
C-H,CC(=O)Nc1ccncc1Cc1c[c]ccc1 + [H] (hydrogen atom),471.5
C-H,CC(=O)Nc1ccncc1Cc1cc[c]cc1 + [H] (hydrogen atom),473.3

CC(=O)Nc1ccncc1N

bond,radicals formed,enthalpy of homolysis (kJ/mol)
C-C,[CH3] (methyl radical) + Nc1cnccc1N[C]=O,373.3
C-N,C[C]=O (acetyl radical) + [NH]c1ccncc1N,332.0
C-N,CC([NH])=O + Nc1[c]ccnc1,465.5
C-N,CC(=O)Nc1[c]cncc1 + [NH2] (amino radical),439.0
C-H,[CH2]C(=O)Nc1ccncc1N + [H] (hydrogen atom),410.6
N-H,CC(=O)[N]c1ccncc1N + [H] (hydrogen atom),388.8
C-H,CC(=O)Nc1[c]cncc1N + [H] (hydrogen atom),473.4
C-H,CC(=O)Nc1c[c]ncc1N + [H] (hydrogen atom),454.8
C-H,CC(=O)Nc1ccn[c]c1N + [H] (hydrogen atom),446.3
N-H,CC(=O)Nc1ccncc1[NH] + [H] (hydrogen atom),356.1

CC(=O)Nc1ccncc1N(C)C

bond,radicals formed,enthalpy of homolysis (kJ/mol)
C-C,[CH3] (methyl radical) + CN(C)c1cnccc1N[C]=O,370.4
C-N,C[C]=O (acetyl radical) + CN(C)c1cnccc1[NH],352.9
C-N,CC([NH])=O + CN(C)c1[c]ccnc1,461.3
C-N,CC(=O)Nc1[c]cncc1 + C[N]C,402.3
C-N,C[N]c1cnccc1NC(C)=O + [CH3] (methyl radical),273.3
C-H,[CH2]C(=O)Nc1ccncc1N(C)C + [H] (hydrogen atom),409.5
N-H,CC(=O)[N]c1ccncc1N(C)C + [H] (hydrogen atom),406.2
C-H,CC(=O)Nc1[c]cncc1N(C)C + [H] (hydrogen atom),476.5
C-H,CC(=O)Nc1c[c]ncc1N(C)C + [H] (hydrogen atom),450.8
C-H,CC(=O)Nc1ccn[c]c1N(C)C + [H] (hydrogen atom),442.3
C-H,[CH2]N(C)c1cnccc1NC(C)=O + [H] (hydrogen atom),390.1

CC(=O)Nc1ccncc1O

bond,radicals formed,enthalpy of homolysis (kJ/mol)
C-C,[CH3] (methyl radical) + O=[C]Nc1ccncc1O,377.8
C-N,C[C]=O (acetyl radical) + [NH]c1ccncc1O,343.3
C-N,CC([NH])=O + Oc1[c]ccnc1,476.0
C-O,CC(=O)Nc1[c]cncc1 + [OH] (hydroxyl radical),476.9
C-H,[CH2]C(=O)Nc1ccncc1O + [H] (hydrogen atom),416.1
N-H,CC(=O)[N]c1ccncc1O + [H] (hydrogen atom),402.9
C-H,CC(=O)Nc1[c]cncc1O + [H] (hydrogen atom),471.5
C-H,CC(=O)Nc1c[c]ncc1O + [H] (hydrogen atom),454.8
C-H,CC(=O)Nc1ccn[c]c1O + [H] (hydrogen atom),450.8
O-H,CC(=O)Nc1ccncc1[O] + [H] (hydrogen atom),347.3